# Calculated conformers of CC(=O)N/N=C/C=C/C(F)F (gas phase, atoms numbered as in the SMILES, hydrogens last, ±0.1 kcal/mol)

conformer: shape, energy above the lowest (kcal/mol)
1: C1-C2-N4-N5 0°; C2-N4-N5-C6 180°; N5-C6-C7-C8 180°; C7-C8-C9-F10 122°, 0.00
2: C1-C2-N4-N5 0°; C2-N4-N5-C6 179°; N5-C6-C7-C8 179°; C7-C8-C9-F10 -125°, 0.59
3: C1-C2-N4-N5 175°; C2-N4-N5-C6 4°; N5-C6-C7-C8 180°; C7-C8-C9-F10 120°, 1.63
4: C1-C2-N4-N5 0°; C2-N4-N5-C6 -180°; N5-C6-C7-C8 0°; C7-C8-C9-F10 -121°, 2.80

19
CC(=O)N/N=C/C=C/C(F)F conformer 1, 0.00 kcal/mol
C 0.8321 -3.3609 0.8232
C 0.2503 -3.2305 -0.5537
O 0.0764 -4.1556 -1.3179
N -0.1038 -1.9572 -0.9498
N 0.0667 -0.8811 -0.1528
C -0.2996 0.2542 -0.6296
C -0.1428 1.4452 0.1754
C -0.4934 2.6638 -0.2486
C -0.3177 3.8668 0.6025
F 0.4809 4.7728 -0.0249
F -1.5154 4.4823 0.7996
H 0.1246 -3.0028 1.5679
H 1.0611 -4.4072 0.9909
H 1.7310 -2.7553 0.9150
H -0.4990 -1.8641 -1.8780
H -0.7293 0.3471 -1.6285
H 0.2817 1.3038 1.1621
H -0.9207 2.8320 -1.2295
H 0.1167 3.6466 1.5765

19
CC(=O)N/N=C/C=C/C(F)F conformer 2, 0.59 kcal/mol
C 2.7743 2.1522 0.5357
C 3.1670 0.7050 0.4921
O 4.3009 0.2953 0.6225
N 2.1457 -0.1992 0.2905
N 0.8615 0.1883 0.1330
C -0.0020 -0.7424 -0.0622
C -1.3946 -0.3943 -0.2365
C -2.3415 -1.3125 -0.4533
C -3.7803 -0.9735 -0.6382
F -4.5321 -1.6683 0.2612
F -4.0074 0.3445 -0.4220
H 3.6760 2.7386 0.6707
H 2.0799 2.3295 1.3543
H 2.2670 2.4372 -0.3831
H 2.4055 -1.1779 0.2614
H 0.2885 -1.7942 -0.0995
H -1.6462 0.6558 -0.1816
H -2.1043 -2.3672 -0.5135
H -4.1580 -1.2170 -1.6313

19
CC(=O)N/N=C/C=C/C(F)F conformer 3, 1.63 kcal/mol
C 2.7235 -2.9251 -0.8039
C 1.5631 -2.0225 -0.4647
O 0.4167 -2.4225 -0.4235
N 1.9262 -0.7183 -0.2367
N 1.1552 0.3843 0.0012
C -0.1223 0.2698 0.1148
C -0.8671 1.4914 0.3568
C -2.1975 1.5076 0.4840
C -2.9433 2.7679 0.7220
F -3.8369 2.9831 -0.2825
F -3.6711 2.6775 1.8687
H 2.7184 -3.1006 -1.8784
H 2.5724 -3.8776 -0.3054
H 3.6885 -2.5111 -0.5202
H 2.8986 -0.4832 -0.3053
H -0.6434 -0.6744 0.0345
H -0.2901 2.4058 0.4283
H -2.7919 0.6052 0.4138
H -2.2992 3.6428 0.7965

19
CC(=O)N/N=C/C=C/C(F)F conformer 4, 2.80 kcal/mol
C 3.0129 -0.5649 -0.2115
C 2.3641 -1.8632 -0.5925
O 2.9668 -2.8686 -0.9017
N 0.9846 -1.8849 -0.5817
N 0.2513 -0.8038 -0.2480
C -1.0248 -0.9362 -0.2691
C -1.8970 0.1801 0.0808
C -1.4739 1.3971 0.4348
C -2.4309 2.4761 0.7809
F -2.2517 3.5464 -0.0406
F -2.1997 2.9209 2.0464
H 2.7053 0.2262 -0.8920
H 2.7086 -0.2670 0.7894
H 4.0869 -0.7047 -0.2553
H 0.5422 -2.7596 -0.8381
H -1.4886 -1.8836 -0.5454
H -2.9609 -0.0217 0.0443
H -0.4213 1.6424 0.4843
H -3.4739 2.1689 0.7150